**Bond dissociation enthalpies of ON=CSc1nn[nH]n1 (calculated, isolated molecules, 298.15 K, ±0.02 eV)**

bond: radicals formed; bond dissociation enthalpy (eV)
- N-O: hydroxyl radical ([OH]) + [N]=CSc1nn[nH]n1; 2.771
- C-S: [CH]=NO + [S]c1nn[nH]n1; 3.457
- O-H: [O]N=CSc1nn[nH]n1 + hydrogen atom ([H]); 3.783
- C-S: ON=C[S] + [c]1nn[nH]n1; 3.889
- N-H: ON=CSC1=N[N]N=N1 + hydrogen atom ([H]); 4.416
- C-H: ON=[C]Sc1nn[nH]n1 + hydrogen atom ([H]); 4.628